Acidities, computed (isolated molecules, 298.15 K, from a machine-learned potential, ±2 kJ/mol):

NC(=O)C1CCC1C=O:

ion formed	atom	deprotonation enthalpy (kJ/mol)
NC(=O)C1CC[C-]1C=O	C	1463
[NH-]C(=O)C1CCC1C=O	N	1483
NC(=O)[C-]1CCC1C=O	C	1533

NC(=O)C1CCC1N:

ion formed	atom	deprotonation enthalpy (kJ/mol)
[NH-]C(=O)C1CCC1N	N	1502
NC(=O)[C-]1CCC1N	C	1567

NC1CCC1 (aminocyclobutane):

ion formed	atom	deprotonation enthalpy (kJ/mol)
[NH-]C1CCC1	N	1644

NC1CCC1C(F)(F)F:

ion formed	atom	deprotonation enthalpy (kJ/mol)
[NH-]C1CCC1C(F)(F)F	N	1604